**Enthalpies of isomers, calculated (gas phase, 298.15 K, from a machine-learned potential, ±1.2 kJ/mol)**

C11H23N3O

| isomer | relative enthalpy (kJ/mol) |
| --- | --- |
| CC(C)(C)[C@H]1CCC[C@@H](N(N)/C=N/O)C1 | 0.0 |
| CC(C)(C)[C@H]1CCC[C@H](N(N)/C=N/O)C1 | 10.7 |
| CC(C)(C)[C@H]1CCC[C@@H](N(N)/C=N\O)C1 | 12.6 |
| CC(C)(C)[C@H]1CCC[C@H](N(N)/C=N\O)C1 | 21.5 |

C14H24BNO6S2

| isomer | relative enthalpy (kJ/mol) |
| --- | --- |
| CC(=O)[C@]12C[C@H](S)SC[C@@H]1C[C@H](OCCO)[C@@H](C(=O)CB(O)O)N2 | 0.0 |
| CC(=O)[C@]12C[C@H](S)SC[C@H]1C[C@@H](OCCO)[C@@H](C(=O)CB(O)O)N2 | 4.7 |
| CC(=O)[C@]12C[C@H](S)SC[C@H]1C[C@H](OCCO)[C@H](C(=O)CB(O)O)N2 | 32.6 |
| CC(=O)[C@]12C[C@H](S)SC[C@H]1C[C@H](OCCO)[C@@H](C(=O)CB(O)O)N2 | 35.3 |